**Reaction enthalpies from bond strengths, computed (gas phase, 298.15 K, bond dissociation enthalpies in kJ/mol, ±1.9 kJ/mol)**

C=CCC(O)OC + N → COC(N)O + C=CC; broken C-C in C=CCC(O)OC 317.1, N-H in N 448.6; formed C-N in COC(N)O 386.4, C-H in C=CC 365.6; ΔH 765.7 - 752.0 = 13.7 kJ/mol